Computed isomers (isolated molecules, 298.15 K)

C3H7BrN2 (±0.7 kJ/mol)

isomer: ΔH relative to the lowest isomer listed (kJ/mol)
NC/N=C/CBr: 0.0
NC/N=C\CBr: 17.4

C8H8O (±1.7 kJ/mol)

C=Cc1ccc(C=C)o1: 0.0
C=CC(=C)c1ccco1: 20.3
C=Cc1cocc1C=C: 33.3
C#CCc1ccc(C)o1: 71.6
C#CCCc1ccco1: 85.9
CC#CC#CCC(C)=O: 157.4
C#C/C=C/[C@@H]1C[C@H]1C=O: 172.6
C#C/C(=C\C=O)C1CC1: 178.5
CC#CCC(=O)C#CC: 186.0
C#CCC#CCC(C)=O: 200.0
CC#C[C@@H]1O[C@H]1C#CC: 291.9
C#CCC=C=C[C@@H]1CO1: 315.4